A relaxed molecule, calculated positions (Å). Atoms in no particular order

atom  x (Å)   y (Å)   z (Å)
H1    -2.111  -0.419  -0.362
C2    -0.286  -1.357  1.404
C3    -1.949  0.157   0.561
N4    -0.594  0.019   1.061
H5    2.280   1.125   0.100
H6    0.748   -1.431  1.723
H7    -2.648  -0.198  1.315
C8    0.333   0.648   0.194
C9    1.030   -0.046  -0.973
O10   1.847   1.883   -2.050
C11   1.295   0.806   -2.140
H12   0.089   1.688   0.003
H13   -2.164  1.205   0.357
H14   -0.450  -2.044  0.561
H15   0.858   -1.099  -1.143
N16   1.716   0.300   0.283
H17   -0.937  -1.663  2.219
H18   0.947   0.429   -3.114

Bonds of each atom but hydrogen, with their lengths:
C2: N4 1.451, H6 1.085, H14 1.100, H17 1.087
C3: H1 1.100, N4 1.451, H7 1.088, H13 1.089
N4: C2 1.451, C3 1.451, C8 1.417
C8: N4 1.417, C9 1.526, H12 1.085, N16 1.429
C9: C8 1.526, C11 1.469, H15 1.080, N16 1.472
O10: C11 1.214
C11: C9 1.469, O10 1.214, H18 1.101
N16: H5 1.016, C8 1.429, C9 1.472

Double bond: O10=C11

SMILES: CN(C)[C@H]1N[C@@H]1C=O

Atoms in the order of the SMILES: C3, N4, C2, C8, N16, C9, C11, O10